Computed bond strengths (isolated molecules, 298.15 K, ±2 kJ/mol)

**ClC1CCCC1Cl**

bond,radicals formed,bond dissociation enthalpy (kJ/mol)
C-Cl,[Cl] (chlorine atom) + ClC1[CH]CCC1,340.5
C-H,Cl[C]1CCCC1Cl + [H] (hydrogen atom),394.1
C-H,ClC1[CH]CCC1Cl + [H] (hydrogen atom),401.8
C-H,ClC1C[CH]CC1Cl + [H] (hydrogen atom),407.2

**CSCNS(=O)(=O)c1cccc(N)c1**

bond,radicals formed,bond dissociation enthalpy (kJ/mol)
C-S,C[S] + [CH2]NS(=O)(=O)c1cccc(N)c1,289.0
N-S,CSC[NH] + Nc1cccc([S](=O)=O)c1,309.5
C-S,[CH3] (methyl radical) + Nc1cccc(S(=O)(=O)NC[S])c1,316.2
C-N,[CH2]SC + [NH]S(=O)(=O)c1cccc(N)c1,345.1
C-S,CSCN[S](=O)=O + Nc1c[c]ccc1,359.8
C-H,CS[CH]NS(=O)(=O)c1cccc(N)c1 + [H] (hydrogen atom),387.7
N-H,CSCNS(=O)(=O)c1cccc([NH])c1 + [H] (hydrogen atom),388.4
C-H,[CH2]SCNS(=O)(=O)c1cccc(N)c1 + [H] (hydrogen atom),399.0
N-H,CSC[N]S(=O)(=O)c1cccc(N)c1 + [H] (hydrogen atom),430.7
C-N,CSCNS(=O)(=O)c1c[c]ccc1 + [NH2] (amino radical),441.0
C-H,CSCNS(=O)(=O)c1c[c]cc(N)c1 + [H] (hydrogen atom),472.5
C-H,CSCNS(=O)(=O)c1cc[c]c(N)c1 + [H] (hydrogen atom),475.3
C-H,CSCNS(=O)(=O)c1[c]c(N)ccc1 + [H] (hydrogen atom),480.9
C-H,CSCNS(=O)(=O)c1[c]ccc(N)c1 + [H] (hydrogen atom),482.3